Calculated bonds broken and formed (isolated molecules, 298.15 K, bond dissociation enthalpies in kJ/mol, ±2 kJ/mol):

C=CCc1ccc[nH]1 + O -> C=C(O)Cc1ccc[nH]1 + [H][H]: ΔH 52.3 kJ/mol
  broken: C-H in C=CCc1ccc[nH]1 454.1, O-H in O 496.4
  formed: C-O in C=C(O)Cc1ccc[nH]1 462.8, H-H in [H][H] 435.4